# Enthalpies of isomers (computed, isolated molecules, 298.15 K)

## C3H5BF2O2 (±0.18 kcal/mol)

isomer,ΔH relative to the lowest isomer listed (kcal/mol)
OB(O)/C=C/C(F)F,0.0
OB(O)/C=C\C(F)F,1.1

## C6H12N2O4 (±0.2 kcal/mol)

isomer,ΔH relative to the lowest isomer listed (kcal/mol)
CO/C(C[N+](=O)[O-])=N/CCCO,0.0
CO/C(C[N+](=O)[O-])=N\CCCO,4.1

## C5H6F3NO2 (±0.2 kcal/mol)

isomer,ΔH relative to the lowest isomer listed (kcal/mol)
OC/C=C/C=N/OC(F)(F)F,0.0
OC/C=C/C=N\OC(F)(F)F,0.5
OC/C=C\C=N\OC(F)(F)F,2.0
OC/C=C\C=N/OC(F)(F)F,3.0

## C16H19F (±0.3 kcal/mol)

isomer,ΔH relative to the lowest isomer listed (kcal/mol)
Fc1ccc([C@H]2C=CCC[C@@H]2C2CCC2)cc1,0.0
Fc1ccc([C@H]2C=CCC[C@H]2C2CCC2)cc1,0.6

## C12H11Cl (±0.2 kcal/mol)

isomer,ΔH relative to the lowest isomer listed (kcal/mol)
CC#C/C(C)=C\c1ccc(Cl)cc1,0.0
CC#C/C(C)=C/c1ccc(Cl)cc1,1.7

## C9H14O (±0.2 kcal/mol)

isomer,ΔH relative to the lowest isomer listed (kcal/mol)
C#CC/C(O)=C/C(C)(C)C,0.0
C#CC/C(O)=C\C(C)(C)C,3.3

## C4H9FN2 (±0.17 kcal/mol)

isomer,ΔH relative to the lowest isomer listed (kcal/mol)
NC[C@H]1N[C@@H]1CF,0.0
NC[C@H]1N[C@H]1CF,0.9

## C8H8ClNO3 (±0.6 kcal/mol)

isomer,ΔH relative to the lowest isomer listed (kcal/mol)
O=[N+]([O-])c1cc(Cl)ccc1CCO,0.0
Cc1cc(Cl)c([N+](=O)[O-])c(CO)c1,1.0
CCOc1ccc([N+](=O)[O-])c(Cl)c1,7.1